Relaxed molecules, computed positions (Å). Atoms in the order of the SMILES, hydrogens last

{"atoms": ["O", "C", "C", "N", "C", "C", "C", "C", "N", "C", "C", "H", "H", "H", "H", "H", "H", "H", "H"],
 "positions": [[1.58, -2.74, 1.53], [0.71, -1.92, 1.37], [-0.4, -2.11, 0.4], [-1.63, -1.37, 0.71], [-0.87, -0.98, -0.45], [-0.22, 0.36, -0.44], [-0.47, 1.29, 0.56], [0.17, 2.52, 0.51], [1.02, 2.88, -0.46], [1.25, 1.98, -1.42], [0.66, 0.72, -1.45], [0.69, -0.97, 1.93], [-0.47, -3.11, -0.01], [-2.44, -1.92, 0.45], [-1.24, -1.29, -1.43], [-1.15, 1.06, 1.37], [-0.01, 3.27, 1.27], [1.94, 2.27, -2.19], [0.89, 0.04, -2.26]]}

Bonds of each atom but hydrogen, with their lengths:
O1: C2 1.21
C2: O1 1.21, C3 1.49, H12 1.10
C3: C2 1.49, N4 1.47, C5 1.49, H13 1.08
N4: C3 1.47, C5 1.44, H14 1.01
C5: C3 1.49, N4 1.44, C6 1.49, H15 1.09
C6: C5 1.49, C7 1.39, C11 1.39
C7: C6 1.39, C8 1.39, H16 1.08
C8: C7 1.39, N9 1.34, H17 1.08
N9: C8 1.34, C10 1.34
C10: N9 1.34, C11 1.39, H18 1.07
C11: C6 1.39, C10 1.39, H19 1.08

Double bond: O1=C2
Aromatic bonds: C6:C7, C6:C11, C7:C8, C8:N9, N9:C10, C10:C11

SMILES: O=C[C@H]1N[C@H]1c1ccncc1

---

{"atoms": ["C", "C", "C", "C", "C", "O", "C", "C", "C", "C", "H", "H", "H", "H", "H", "H", "H", "H", "H", "H", "H", "H"],
 "positions": [[-3.98, -0.32, 1.89], [-3.01, 0.19, 1.12], [-1.6, -0.03, 1.38], [-0.61, 0.46, 0.62], [0.81, 0.19, 0.94], [1.14, -0.51, 1.87], [1.84, 0.81, 0.01], [1.82, 0.11, -1.33], [1.4, 0.74, -2.44], [2.27, -1.31, -1.33], [-5.02, -0.14, 1.68], [-3.74, -0.94, 2.74], [-3.26, 0.81, 0.27], [-1.33, -0.65, 2.23], [-0.83, 1.07, -0.25], [2.81, 0.71, 0.48], [1.61, 1.87, -0.12], [1.38, 0.23, -3.39], [1.09, 1.77, -2.41], [3.31, -1.38, -1.01], [2.18, -1.76, -2.32], [1.69, -1.91, -0.62]]}

Bonds of each atom but hydrogen, with their lengths:
C1: C2 1.34, H11 1.08, H12 1.08
C2: C1 1.34, C3 1.45, H13 1.08
C3: C2 1.45, C4 1.34, H14 1.09
C4: C3 1.34, C5 1.48, H15 1.09
C5: C4 1.48, O6 1.21, C7 1.52
O6: C5 1.21
C7: C5 1.52, C8 1.51, H16 1.08, H17 1.09
C8: C7 1.51, C9 1.34, C10 1.49
C9: C8 1.34, H18 1.08, H19 1.08
C10: C8 1.49, H20 1.09, H21 1.09, H22 1.10

Double bonds: C1=C2, C3=C4, C5=O6, C8=C9

SMILES: C=C/C=C/C(=O)CC(=C)C

---

{"atoms": ["C", "N", "C", "C", "C", "C", "C", "C", "C", "C", "C", "F", "F", "F", "C", "C", "O", "N", "H", "H", "H", "H", "H", "H", "H", "H", "H", "H", "H"],
 "positions": [[0.5, 2.59, 3.44], [-0.38, 1.44, 3.5], [-1.56, 1.63, 4.33], [-0.59, 0.77, 2.31], [0.32, 0.62, 1.23], [-0.35, -0.17, 0.35], [-0.01, -0.7, -0.97], [-0.92, -1.5, -1.67], [-0.6, -1.99, -2.92], [0.64, -1.7, -3.48], [0.97, -2.19, -4.86], [0.33, -3.32, -5.16], [2.28, -2.42, -5.01], [0.63, -1.29, -5.8], [1.55, -0.9, -2.8], [1.23, -0.41, -1.54], [-1.57, -0.47, 0.83], [-1.73, 0.14, 2.08], [1.45, 2.32, 2.97], [0.06, 3.43, 2.89], [0.72, 2.91, 4.46], [-1.24, 1.99, 5.3], [-2.07, 0.68, 4.44], [-2.26, 2.35, 3.89], [1.31, 1.02, 1.13], [-1.88, -1.73, -1.22], [-1.3, -2.61, -3.46], [2.51, -0.68, -3.24], [1.94, 0.2, -1.01]]}

Bonds of each atom but hydrogen, with their lengths:
C1: N2 1.45, H19 1.09, H20 1.10, H21 1.09
N2: C1 1.45, C3 1.46, C4 1.38
C3: N2 1.46, H22 1.08, H23 1.08, H24 1.10
C4: N2 1.38, C5 1.42, N18 1.32
C5: C4 1.42, C6 1.36, H25 1.07
C6: C5 1.36, C7 1.46, O17 1.34
C7: C6 1.46, C8 1.40, C16 1.40
C8: C7 1.40, C9 1.38, H26 1.08
C9: C8 1.38, C10 1.39, H27 1.08
C10: C9 1.39, C11 1.50, C15 1.39
C11: C10 1.50, F12 1.33, F13 1.34, F14 1.35
F12: C11 1.33
F13: C11 1.34
F14: C11 1.35
C15: C10 1.39, C16 1.39, H28 1.08
C16: C7 1.40, C15 1.39, H29 1.08
O17: C6 1.34, N18 1.40
N18: C4 1.32, O17 1.40

Aromatic bonds: C4:C5, C4:N18, C5:C6, C6:O17, C7:C8, C7:C16, C8:C9, C9:C10, C10:C15, C15:C16, O17:N18

SMILES: CN(C)c1cc(-c2ccc(C(F)(F)F)cc2)on1

---

{"atoms": ["N", "C", "C", "N", "C", "O", "N", "C", "C", "C", "C", "N", "C", "C", "H", "H", "H", "H", "H", "H", "H", "H", "H", "H"],
 "positions": [[1.31, -4.36, 1.07], [1.25, -3.82, 0.05], [1.2, -3.07, -1.22], [0.5, -1.82, -1.1], [-0.86, -1.8, -1.36], [-1.42, -2.71, -1.96], [-1.52, -0.68, -0.95], [-0.95, 0.41, -0.24], [-0.57, 0.27, 1.1], [0.0, 1.33, 1.78], [0.18, 2.57, 1.16], [0.8, 3.62, 1.83], [-0.21, 2.71, -0.18], [-0.75, 1.64, -0.87], [2.21, -2.91, -1.57], [0.67, -3.67, -1.96], [0.86, -1.14, -0.46], [-2.47, -0.63, -1.26], [-0.74, -0.67, 1.59], [0.29, 1.21, 2.82], [0.57, 4.54, 1.48], [0.73, 3.58, 2.83], [-0.06, 3.66, -0.68], [-1.03, 1.75, -1.91]]}

Bonds of each atom but hydrogen, with their lengths:
N1: C2 1.16
C2: N1 1.16, C3 1.48
C3: C2 1.48, N4 1.44, H15 1.08, H16 1.09
N4: C3 1.44, C5 1.38, H17 1.00
C5: N4 1.38, O6 1.23, N7 1.36
O6: C5 1.23
N7: C5 1.36, C8 1.42, H18 1.00
C8: N7 1.42, C9 1.40, C14 1.40
C9: C8 1.40, C10 1.38, H19 1.07
C10: C9 1.38, C11 1.40, H20 1.09
C11: C10 1.40, N12 1.39, C13 1.40
N12: C11 1.39, H21 1.01, H22 1.00
C13: C11 1.40, C14 1.38, H23 1.08
C14: C8 1.40, C13 1.38, H24 1.08

Double bond: C5=O6
Triple bond: N1#C2
Aromatic bonds: C8:C9, C8:C14, C9:C10, C10:C11, C11:C13, C13:C14

SMILES: N#CCNC(=O)Nc1ccc(N)cc1